A distorted molecule, calculated forces (eV/Å, ±0.009) and positions (Å). Atoms in the order of the SMILES, hydrogens last

CS(=O)(=O)[C@@H](CCc1ccccc1)N=O

Energy above the relaxed shape: 6.22 eV

atom Fx Fy Fz x y z
C1 3.39 2.50 -4.72 -3.02 -2.71 0.09
S2 -2.43 1.31 0.26 -1.18 -2.64 0.14
O3 0.41 -0.24 0.73 -0.71 -2.76 -1.21
O4 0.65 -1.29 -0.04 -0.78 -3.40 1.28
C5 3.20 1.59 -5.71 -0.93 -1.00 0.75
C6 0.45 1.18 7.17 -1.31 0.12 -0.37
C7 -3.86 1.73 -4.23 -0.61 1.48 0.02
C8 -6.91 -0.07 -6.55 0.88 1.57 -0.21
C9 9.62 0.14 11.92 1.28 1.58 -1.67
C10 -5.67 -0.27 -4.87 2.74 1.52 -1.69
C11 1.07 -0.34 -1.87 3.53 1.56 -0.60
C12 -2.36 1.04 8.28 3.01 1.64 0.59
C13 8.28 -0.22 -0.08 1.53 1.69 0.88
N14 -11.91 -3.42 -10.51 -1.49 -0.67 2.06
O15 12.27 3.77 12.80 -0.70 -0.48 2.74
H16 -1.11 -2.98 -0.46 -3.18 -3.68 -0.12
H17 -1.72 1.27 4.26 -3.30 -2.34 0.96
H18 0.21 -1.06 0.87 -3.32 -2.01 -0.75
H19 -2.16 -0.68 1.15 0.26 -0.87 0.66
H20 2.04 -1.97 -5.19 -1.14 -0.27 -1.24
H21 -2.16 1.06 0.29 -2.35 0.11 -0.34
H22 1.72 -2.24 2.00 -1.20 2.32 -0.80
H23 0.58 -0.38 0.46 -1.04 1.89 0.93
H24 -5.43 -0.57 -6.83 0.74 1.52 -2.41
H25 0.76 0.36 1.02 3.06 1.34 -2.75
H26 2.18 -0.01 0.27 4.53 1.44 -0.82
H27 -0.51 -0.29 -2.27 3.61 1.72 1.59
H28 -0.61 0.10 1.84 1.13 1.60 1.82

Bond to hydrogen, length, relaxed length, force on H away from its neighbour:
C1–H16 1.01 1.08 3.15
C1–H17 0.99 1.09 4.72
C1–H18 1.13 1.09 -1.35
C5–H19 1.20 1.10 -2.30
C6–H20 0.97 1.09 5.81
C6–H21 1.04 1.08 2.16
C7–H22 1.31 1.09 -3.45
C7–H23 1.09 1.09 0.01
C9–H24 0.92 1.08 8.74
C10–H25 1.12 1.08 -0.80
C11–H26 1.03 1.08 2.06
C12–H27 1.17 1.08 -2.22
C13–H28 1.03 1.07 1.92